Calculated vibrations of O=C(CO)CCO, C4H8O3 (gas phase, harmonic)

Frequencies (harmonic, cm-1): 40, 99, 151, 210, 298, 372, 389, 456, 496, 502, 664, 808, 856, 947, 979, 1067, 1094, 1108, 1157, 1211, 1250, 1285, 1315, 1398, 1404, 1430, 1447, 1463, 1494, 1513, 1758, 3010, 3033, 3038, 3042, 3084, 3113, 3731, 3816
Zero-point energy: 3.380 eV
Entropy at 298.15 K (vibrations below 60 cm^-1 counted as 60): 364.9 J/(mol K)
Rotational constants (GHz): 6.768, 1.404, 1.243